Isomers of C4H10OSSi (calculated, isolated molecules, 298.15 K, ±1.4 kJ/mol)

isomer: relative enthalpy (kJ/mol)
- [SiH3]CSC[C@@H]1CO1: 265
- O=CC[C@@H](S)C[SiH3]: 162
- COCCC([SiH3])=S: 253
- C=C(C)CO[SiH2]S: 0